## Calculated electron affinities of radicals (isolated molecules, 298.15 K, ±0.5 kcal/mol)

{"radical": "[O]CCN=CCC1CC1", "anion": "[O-]CCN=CCC1CC1", "electron_affinity_kcal_per_mol": 47.0}